Calculated geometry of O[C@H]1CCC[C@@H](O)C1, C6H12O2 (isolated molecules, Å, at the energy minimum)

Rotational constants (GHz): 2.570, 2.215, 1.682

20
O[C@H]1CCC[C@@H](O)C1 C6H12O2
H 0.656 1.867 0.545
O 1.500 1.617 0.154
C -0.082 0.535 -1.355
H -1.986 1.432 1.074
H -0.172 1.487 -1.879
C 1.377 -0.812 0.185
H -1.950 -0.958 1.143
H -0.132 -0.263 -2.099
H -2.185 0.321 -0.981
H 2.332 -0.805 0.710
H -1.203 -1.759 -0.227
C 0.222 -0.939 1.170
H 0.273 -0.123 1.893
H 2.059 0.467 -1.395
O -1.287 1.537 0.426
C -1.116 -0.896 0.439
H 0.306 -1.867 1.736
C 1.268 0.465 -0.645
H 1.378 -1.672 -0.492
C -1.257 0.366 -0.404